## Torsional profiles, computed (gas phase, the rest relaxed at each angle, atoms numbered as in the SMILES, hydrogens last, machine-learned potential, ±0.004 eV)

### c1ccc(C[C@@H]2CO2)cc1

C3-C4-C5-C6 angle (degrees): energy (eV)
-150: 0.031
-120: 0.012
-90: 0.000
-60: 0.023
-30: 0.063
0: 0.053
30: 0.032
60: 0.011
90: 0.000
120: 0.023
150: 0.063
180: 0.052

### CSSCBr

S2-S3-C4-Br5 angle (degrees): energy (eV)
-150: 0.097
-120: 0.092
-90: 0.015
-60: 0.021
-30: 0.136
0: 0.206
30: 0.136
60: 0.021
90: 0.015
120: 0.092
150: 0.097
180: 0.066